**Calculated reaction enthalpies from bond strengths (isolated molecules, 298.15 K, bond dissociation enthalpies in kJ/mol, ±2 kJ/mol)**

Nc1cccc(NCCl)c1 + F → NF + ClCNc1ccccc1; broken N-C in Nc1cccc(NCCl)c1 437.6, F-H in F 570.3; formed N-F in NF 291.8, C-H in ClCNc1ccccc1 471.3; ΔH 1007.9 - 763.1 = 244.8 kJ/mol